## Bond strengths, calculated (gas phase, 298.15 K, some bonds left out, from a machine-learned potential, ±0.02 eV)

### Oc1ccc(F)s1

| bond | radicals formed | bond dissociation enthalpy (eV) |
| --- | --- | --- |
| C-O | [OH] + Fc1cc[c]s1 | 4.775 |
| C-F | Oc1cc[c]s1 + [F] | 5.360 |
| O-H | [O]c1ccc(F)s1 + [H] | 2.946 |
| C-H | Oc1[c]cc(F)s1 + [H] | 5.050 |
| C-H | Oc1c[c]c(F)s1 + [H] | 5.097 |

### O=C(C=CC(O)S)C(F)(F)F

| bond | radicals formed | bond dissociation enthalpy (eV) |
| --- | --- | --- |
| C-C | O=[C]C(F)(F)F + [CH]=CC(O)S | 4.407 |
| C-C | [CH]=CC(=O)C(F)(F)F + O[CH]S | 4.193 |
| C-O | O=C(C=C[CH]S)C(F)(F)F + [OH] | 3.212 |
| C-S | O=C(C=C[CH]O)C(F)(F)F + [SH] | 1.927 |
| C-C | O=[C]C=CC(O)S + F[C](F)F | 3.659 |
| C-F | O=C(C=CC(O)S)[C](F)F + [F] | 5.062 |
| C-H | O=C([C]=CC(O)S)C(F)(F)F + [H] | 4.788 |
| C-H | O=C(C=[C]C(O)S)C(F)(F)F + [H] | 4.768 |
| C-H | O=C(C=C[C](O)S)C(F)(F)F + [H] | 2.839 |
| O-H | [O]C(S)C=CC(=O)C(F)(F)F + [H] | 4.553 |
| S-H | O=C(C=CC(O)[S])C(F)(F)F + [H] | 3.838 |

### CSc1cc([N+](=O)[O-])cc2c1SC(C(C)C)CC2S

| bond | radicals formed | bond dissociation enthalpy (eV) |
| --- | --- | --- |
| C-S | [CH3] + CC(C)C1CC(S)c2cc([N+](=O)[O-])cc([S])c2S1 | 2.916 |
| C-S | C[S] + CC(C)C1CC(S)c2cc([N+](=O)[O-])c[c]c2S1 | 3.765 |
| C-C | CSc1cc([N+](=O)[O-])cc2c1S[CH]CC2S + C[CH]C | 3.436 |
| C-C | C[CH]C1CC(S)c2cc([N+](=O)[O-])cc(SC)c2S1 + [CH3] | 3.794 |
| C-S | CSc1cc([N+](=O)[O-])cc2c1SC(C(C)C)C[CH]2 + [SH] | 2.611 |
| C-H | [CH2]Sc1cc([N+](=O)[O-])cc2c1SC(C(C)C)CC2S + [H] | 4.092 |
| C-H | CSc1[c]c([N+](=O)[O-])cc2c1SC(C(C)C)CC2S + [H] | 5.028 |
| C-H | CSc1cc([N+](=O)[O-])[c]c2c1SC(C(C)C)CC2S + [H] | 5.010 |
| C-H | CSc1cc([N+](=O)[O-])cc2c1S[C](C(C)C)CC2S + [H] | 3.896 |
| C-H | CSc1cc([N+](=O)[O-])cc2c1SC([C](C)C)CC2S + [H] | 4.136 |
| C-H | [CH2]C(C)C1CC(S)c2cc([N+](=O)[O-])cc(SC)c2S1 + [H] | 4.400 |
| C-H | CSc1cc([N+](=O)[O-])cc2c1SC(C(C)C)[CH]C2S + [H] | 4.224 |
| C-H | CSc1cc([N+](=O)[O-])cc2c1SC(C(C)C)C[C]2S + [H] | 3.592 |
| S-H | CSc1cc([N+](=O)[O-])cc2c1SC(C(C)C)CC2[S] + [H] | 3.775 |

### F[SiH2]OCCCl

| bond | radicals formed | bond dissociation enthalpy (eV) |
| --- | --- | --- |
| F-Si | [F] + [SiH2]OCCCl | 6.966 |
| O-Si | F[SiH2] + [O]CCCl | 5.309 |
| C-O | [O][SiH2]F + [CH2]CCl | 4.187 |
| C-C | [CH2]O[SiH2]F + [CH2]Cl | 3.772 |
| C-Cl | [CH2]CO[SiH2]F + [Cl] | 3.691 |
| Si-H | F[SiH]OCCCl + [H] | 4.175 |
| C-H | F[SiH2]O[CH]CCl + [H] | 4.138 |
| C-H | F[SiH2]OC[CH]Cl + [H] | 4.288 |

### COCCC(=O)N(C)C

| bond | radicals formed | bond dissociation enthalpy (eV) |
| --- | --- | --- |
| C-O | [CH3] + CN(C)C(=O)CC[O] | 3.630 |
| C-O | C[O] + [CH2]CC(=O)N(C)C | 3.741 |
| C-C | [CH2]OC + [CH2]C(=O)N(C)C | 3.644 |
| C-C | [CH2]COC + CN(C)[C]=O | 3.726 |
| C-N | COCC[C]=O + C[N]C | 3.942 |
| C-N | C[N]C(=O)CCOC + [CH3] | 3.846 |
| C-H | [CH2]OCCC(=O)N(C)C + [H] | 4.171 |
| C-H | CO[CH]CC(=O)N(C)C + [H] | 4.147 |
| C-H | COC[CH]C(=O)N(C)C + [H] | 4.149 |
| C-H | [CH2]N(C)C(=O)CCOC + [H] | 3.984 |

### CP(C)CC=S

| bond | radicals formed | bond dissociation enthalpy (eV) |
| --- | --- | --- |
| C-P | [CH3] + C[P]CC=S | 3.212 |
| C-P | C[P]C + [CH2]C=S | 2.394 |
| C-C | [CH2]P(C)C + [CH]=S | 3.544 |
| C-H | [CH2]P(C)CC=S + [H] | 4.195 |
| C-H | CP(C)[CH]C=S + [H] | 3.443 |
| C-H | CP(C)C[C]=S + [H] | 3.931 |

### CC(=O)CC(Cl)CCO

| bond | radicals formed | bond dissociation enthalpy (eV) |
| --- | --- | --- |
| C-C | [CH3] + O=[C]CC(Cl)CCO | 3.719 |
| C-C | C[C]=O + [CH2]C(Cl)CCO | 3.613 |
| C-C | [CH2]C(C)=O + OCC[CH]Cl | 3.614 |
| C-Cl | CC(=O)C[CH]CCO + [Cl] | 3.598 |
| C-C | CC(=O)C[CH]Cl + [CH2]CO | 3.902 |
| C-C | [CH2]C(Cl)CC(C)=O + [CH2]O | 3.802 |
| C-O | [CH2]CC(Cl)CC(C)=O + [OH] | 4.118 |
| C-H | [CH2]C(=O)CC(Cl)CCO + [H] | 4.153 |
| C-H | CC(=O)[CH]C(Cl)CCO + [H] | 4.073 |
| C-H | CC(=O)C[C](Cl)CCO + [H] | 4.142 |
| C-H | CC(=O)CC(Cl)[CH]CO + [H] | 4.317 |
| C-H | CC(=O)CC(Cl)C[CH]O + [H] | 3.986 |
| O-H | CC(=O)CC(Cl)CC[O] + [H] | 4.554 |

### C#CCC(CC=NO)c1nnn[nH]1

| bond | radicals formed | bond dissociation enthalpy (eV) |
| --- | --- | --- |
| C-C | [C]#C + [CH2]C(CC=NO)c1nnn[nH]1 | 5.483 |
| C-C | C#C[CH2] + ON=CC[CH]c1nnn[nH]1 | 3.007 |
| C-C | C#CC[CH]c1nnn[nH]1 + [CH2]C=NO | 2.972 |
| C-C | C#CCC([CH2])c1nnn[nH]1 + [CH]=NO | 4.307 |
| N-O | C#CCC(CC=[N])c1nnn[nH]1 + [OH] | 2.677 |
| C-C | C#CC[CH]CC=NO + [c]1nnn[nH]1 | 5.073 |
| C-H | [C]#CCC(CC=NO)c1nnn[nH]1 + [H] | 5.790 |
| C-H | C#C[CH]C(CC=NO)c1nnn[nH]1 + [H] | 3.901 |
| C-H | C#CC[C](CC=NO)c1nnn[nH]1 + [H] | 3.875 |
| C-H | C#CCC([CH]C=NO)c1nnn[nH]1 + [H] | 3.741 |
| C-H | C#CCC(C[C]=NO)c1nnn[nH]1 + [H] | 4.543 |
| O-H | C#CCC(CC=N[O])c1nnn[nH]1 + [H] | 3.671 |
| N-H | C#CCC(CC=NO)C1=NN=N[N]1 + [H] | 4.788 |